**Conformers (calculated, isolated molecules, atoms numbered as in the SMILES, hydrogens last, ±0.1 kcal/mol)**

N[C@@H]1CCC[C@]2(SCc3ncc(Cl)nc3B(O)O)CCCCC[C@@H]12:

{"conformer": "1", "shape": "H25-N1-C2-C3 54°; C5-C6-S7-C8 -72°; C6-S7-C8-C9 169°; S7-C8-C9-N10 89°; N14-C15-B16-O17 173°; N1 on C2 equatorial; S7 on C6 axial; C19 on C6 equatorial; C23 on C24 equatorial; hydrogen bond O18-H···N14 2.18 Å", "delta_e_kcal_per_mol": 0.00}
{"conformer": "2", "shape": "H25-N1-C2-C3 -49°; C5-C6-S7-C8 -65°; C6-S7-C8-C9 -176°; S7-C8-C9-N10 -93°; N14-C15-B16-O17 4°; N1 on C2 equatorial; S7 on C6 axial; C19 on C6 equatorial; C23 on C24 equatorial; hydrogen bond O17-H···N14 2.17 Å", "delta_e_kcal_per_mol": 1.11}
{"conformer": "3", "shape": "H25-N1-C2-C3 176°; C5-C6-S7-C8 -73°; C6-S7-C8-C9 79°; S7-C8-C9-N10 55°; N14-C15-B16-O17 176°; hydrogen bond O18-H···N14 2.15 Å", "delta_e_kcal_per_mol": 6.14}

N[C@@H]1CCC[C@]2(SCc3ncc(Cl)nc3B(O)O)CCCCC[C@H]12:

{"conformer": "1", "shape": "H25-N1-C2-C3 -173°; C5-C6-S7-C8 164°; C6-S7-C8-C9 176°; S7-C8-C9-N10 93°; N14-C15-B16-O17 172°; N1 on C2 equatorial; S7 on C6 axial; C19 on C6 equatorial; C23 on C24 axial; hydrogen bond O18-H···N14 2.19 Å", "delta_e_kcal_per_mol": 0.00}
{"conformer": "2", "shape": "H25-N1-C2-C3 -58°; C5-C6-S7-C8 -80°; C6-S7-C8-C9 68°; S7-C8-C9-N10 -112°; N14-C15-B16-O17 11°; N1 on C2 equatorial; S7 on C6 axial; C19 on C6 equatorial; C23 on C24 axial; hydrogen bond O17-H···N14 2.22 Å", "delta_e_kcal_per_mol": 1.12}
{"conformer": "3", "shape": "H25-N1-C2-C3 -69°; C5-C6-S7-C8 -177°; C6-S7-C8-C9 86°; S7-C8-C9-N10 -116°; N14-C15-B16-O17 10°; N1 on C2 equatorial; S7 on C6 axial; C19 on C6 equatorial; C23 on C24 axial; hydrogen bond O17-H···N14 2.22 Å", "delta_e_kcal_per_mol": 2.51}
{"conformer": "4", "shape": "H25-N1-C2-C3 -72°; C5-C6-S7-C8 -69°; C6-S7-C8-C9 71°; S7-C8-C9-N10 53°; N14-C15-B16-O17 -2°; N1 on C2 equatorial; S7 on C6 axial; C19 on C6 equatorial; C23 on C24 axial; hydrogen bond O17-H···N14 2.15 Å", "delta_e_kcal_per_mol": 2.78}
{"conformer": "5", "shape": "H25-N1-C2-C3 -70°; C5-C6-S7-C8 -73°; C6-S7-C8-C9 67°; S7-C8-C9-N10 -121°; N14-C15-B16-O17 44°; N1 on C2 equatorial; S7 on C6 axial; C19 on C6 equatorial; C23 on C24 axial", "delta_e_kcal_per_mol": 4.79}

N[C@@H]1CCC[C@H]2[C@@H](CCO)CCN[C@@H]21:

{"conformer": "1", "shape": "H15-N1-C2-C3 -66°; C6-C7-C8-C9 -180°; C7-C8-C9-O10 59°; C8-C9-O10-H30 179°", "delta_e_kcal_per_mol": 0.00}
{"conformer": "2", "shape": "H15-N1-C2-C3 170°; C6-C7-C8-C9 180°; C7-C8-C9-O10 57°; C8-C9-O10-H30 63°", "delta_e_kcal_per_mol": 0.91}
{"conformer": "3", "shape": "H15-N1-C2-C3 -73°; C6-C7-C8-C9 -67°; C7-C8-C9-O10 -67°; C8-C9-O10-H30 67°", "delta_e_kcal_per_mol": 1.88}
{"conformer": "4", "shape": "H15-N1-C2-C3 168°; C6-C7-C8-C9 -69°; C7-C8-C9-O10 175°; C8-C9-O10-H30 58°", "delta_e_kcal_per_mol": 1.92}
{"conformer": "5", "shape": "H15-N1-C2-C3 167°; C6-C7-C8-C9 -69°; C7-C8-C9-O10 -65°; C8-C9-O10-H30 -63°", "delta_e_kcal_per_mol": 2.18}

N[C@@H]1CCCCC[C@H]2[C@H]1CCC[C@H]2N:

{"conformer": "1", "shape": "H15-N1-C2-C3 -50°; C12-C13-N14-H37 -175°; C7 on C8 equatorial; C2 on C9 equatorial; N14 on C13 axial", "delta_e_kcal_per_mol": 0.00}
{"conformer": "2", "shape": "H15-N1-C2-C3 -177°; C12-C13-N14-H37 -61°; C7 on C8 equatorial; C2 on C9 equatorial; N14 on C13 axial", "delta_e_kcal_per_mol": 1.00}
{"conformer": "3", "shape": "H15-N1-C2-C3 -52°; C12-C13-N14-H37 63°", "delta_e_kcal_per_mol": 2.04}
{"conformer": "4", "shape": "H15-N1-C2-C3 59°; C12-C13-N14-H37 65°; C7 on C8 equatorial; C2 on C9 equatorial; N14 on C13 axial", "delta_e_kcal_per_mol": 2.07}
{"conformer": "5", "shape": "H15-N1-C2-C3 66°; C12-C13-N14-H37 -66°", "delta_e_kcal_per_mol": 2.87}

N[C@@H]1CCC[C@@H]2[C@@H]1[C@@H](/C=N/O)CC[C@]2(F)C(=O)O:

{"conformer": "1", "shape": "H19-N1-C2-C3 -156°; C7-C8-C9-N10 -123°; C9-N10-O11-H32 179°; C13-C14-C16-O17 -64°; C14-C16-O18-H37 0°; N1 on C2 axial; C14 on C6 equatorial; C8 on C7 equatorial; C5 on C6 equatorial; C2 on C7 equatorial; C9 on C8 axial; F15 on C14 equatorial; C16 on C14 axial", "delta_e_kcal_per_mol": 0.00}
{"conformer": "2", "shape": "H19-N1-C2-C3 -40°; C7-C8-C9-N10 -124°; C9-N10-O11-H32 178°; C13-C14-C16-O17 -64°; C14-C16-O18-H37 -179°; N1 on C2 axial; C14 on C6 equatorial; C8 on C7 equatorial; C5 on C6 equatorial; C2 on C7 equatorial; C9 on C8 axial; F15 on C14 equatorial; C16 on C14 axial", "delta_e_kcal_per_mol": 1.12}
{"conformer": "3", "shape": "H19-N1-C2-C3 67°; C7-C8-C9-N10 81°; C9-N10-O11-H32 -177°; C13-C14-C16-O17 -62°; C14-C16-O18-H37 -179°; N1 on C2 axial; C14 on C6 equatorial; C8 on C7 equatorial; C5 on C6 equatorial; C2 on C7 equatorial; C9 on C8 axial; F15 on C14 equatorial; C16 on C14 axial", "delta_e_kcal_per_mol": 3.56}

N[C@@H]1CCC[C@@H]2[C@@H]1[C@@H](/C=N\O)CC[C@@]2(F)C(=O)O:

{"conformer": "1", "shape": "H19-N1-C2-C3 -162°; C7-C8-C9-N10 -153°; C9-N10-O11-H32 179°; C13-C14-C16-O17 65°; C14-C16-O18-H37 -1°; N1 on C2 axial; C14 on C6 equatorial; C8 on C7 equatorial; C5 on C6 equatorial; C2 on C7 equatorial; C9 on C8 axial; F15 on C14 axial; C16 on C14 equatorial", "delta_e_kcal_per_mol": 0.00}
{"conformer": "2", "shape": "H19-N1-C2-C3 -167°; C7-C8-C9-N10 -117°; C9-N10-O11-H32 -179°; C13-C14-C16-O17 68°; C14-C16-O18-H37 179°; N1 on C2 axial; C14 on C6 equatorial; C8 on C7 equatorial; C5 on C6 equatorial; C2 on C7 equatorial; C9 on C8 axial; F15 on C14 axial; C16 on C14 equatorial", "delta_e_kcal_per_mol": 2.02}
{"conformer": "3", "shape": "H19-N1-C2-C3 45°; C7-C8-C9-N10 -158°; C9-N10-O11-H32 177°; C13-C14-C16-O17 68°; C14-C16-O18-H37 179°; N1 on C2 axial; C14 on C6 equatorial; C8 on C7 equatorial; C5 on C6 equatorial; C2 on C7 equatorial; C9 on C8 axial; F15 on C14 axial; C16 on C14 equatorial", "delta_e_kcal_per_mol": 2.07}
{"conformer": "4", "shape": "H19-N1-C2-C3 -165°; C7-C8-C9-N10 -112°; C9-N10-O11-H32 -178°; C13-C14-C16-O17 -113°; C14-C16-O18-H37 -179°; N1 on C2 axial; C14 on C6 equatorial; C8 on C7 equatorial; C5 on C6 equatorial; C2 on C7 equatorial; C9 on C8 axial; F15 on C14 axial; C16 on C14 equatorial", "delta_e_kcal_per_mol": 2.47}
{"conformer": "5", "shape": "H19-N1-C2-C3 -74°; C7-C8-C9-N10 -72°; C9-N10-O11-H32 -177°; C13-C14-C16-O17 57°; C14-C16-O18-H37 -179°", "delta_e_kcal_per_mol": 4.43}